# Enthalpies of homolysis, computed (gas phase, 298.15 K, some bonds left out, ±0.03 eV)

## CC(=O)NC(c1ccccc1)N(C)C

bond: radicals formed, enthalpy of homolysis (eV)
- C-N: CC(=O)N[CH]c1ccccc1 + C[N]C, 2.821
- C-N: C[N]C(NC(C)=O)c1ccccc1 + [CH3] (methyl radical), 3.443
- C-N: CC([NH])=O + CN(C)[CH]c1ccccc1, 3.575
- C-H: CC(=O)N[C](c1ccccc1)N(C)C + [H] (hydrogen atom), 3.666
- C-C: [CH3] (methyl radical) + CN(C)C(N[C]=O)c1ccccc1, 3.804
- C-H: [CH2]N(C)C(NC(C)=O)c1ccccc1 + [H] (hydrogen atom), 4.006
- C-C: CC(=O)N[CH]N(C)C + [c]1ccccc1 (phenyl radical), 4.182
- C-N: C[C]=O (acetyl radical) + CN(C)C([NH])c1ccccc1, 4.187
- C-H: [CH2]C(=O)NC(c1ccccc1)N(C)C + [H] (hydrogen atom), 4.269
- N-H: CC(=O)[N]C(c1ccccc1)N(C)C + [H] (hydrogen atom), 4.645
- C-H: CC(=O)NC(c1[c]cccc1)N(C)C + [H] (hydrogen atom), 4.845
- C-H: CC(=O)NC(c1c[c]ccc1)N(C)C + [H] (hydrogen atom), 4.879
- C-H: CC(=O)NC(c1cc[c]cc1)N(C)C + [H] (hydrogen atom), 4.897

## CC(=O)NC(c1ccccc1)S(C)(=O)=O

- C-S: CC(=O)N[CH]c1ccccc1 + C[S](=O)=O, 2.368
- C-S: CC(=O)NC(c1ccccc1)[S](=O)=O + [CH3] (methyl radical), 3.032
- C-N: CC([NH])=O + CS(=O)(=O)[CH]c1ccccc1, 3.748
- C-H: CC(=O)N[C](c1ccccc1)S(C)(=O)=O + [H] (hydrogen atom), 3.840
- C-C: [CH3] (methyl radical) + CS(=O)(=O)C(N[C]=O)c1ccccc1, 3.911
- C-N: C[C]=O (acetyl radical) + CS(=O)(=O)C([NH])c1ccccc1, 4.128
- C-C: CC(=O)N[CH]S(C)(=O)=O + [c]1ccccc1 (phenyl radical), 4.131
- C-H: [CH2]C(=O)NC(c1ccccc1)S(C)(=O)=O + [H] (hydrogen atom), 4.270
- C-H: [CH2]S(=O)(=O)C(NC(C)=O)c1ccccc1 + [H] (hydrogen atom), 4.512
- N-H: CC(=O)[N]C(c1ccccc1)S(C)(=O)=O + [H] (hydrogen atom), 4.622
- C-H: CC(=O)NC(c1cc[c]cc1)S(C)(=O)=O + [H] (hydrogen atom), 4.901
- C-H: CC(=O)NC(c1c[c]ccc1)S(C)(=O)=O + [H] (hydrogen atom), 4.902
- C-H: CC(=O)NC(c1[c]cccc1)S(C)(=O)=O + [H] (hydrogen atom), 4.918

## CC(=O)NC(c1ccccc1)[N+](=O)[O-]

- C-N: CC(=O)N[CH]c1ccccc1 + O=[N+][O-], 1.943
- C-N: CC([NH])=O + O=[N+]([O-])[CH]c1ccccc1, 3.695
- C-H: CC(=O)N[C](c1ccccc1)[N+](=O)[O-] + [H] (hydrogen atom), 3.798
- C-C: [CH3] (methyl radical) + O=[C]NC(c1ccccc1)[N+](=O)[O-], 3.942
- C-N: C[C]=O (acetyl radical) + [NH]C(c1ccccc1)[N+](=O)[O-], 4.197
- C-H: [CH2]C(=O)NC(c1ccccc1)[N+](=O)[O-] + [H] (hydrogen atom), 4.276
- N-H: CC(=O)[N]C(c1ccccc1)[N+](=O)[O-] + [H] (hydrogen atom), 4.791
- C-H: CC(=O)NC(c1[c]cccc1)[N+](=O)[O-] + [H] (hydrogen atom), 4.876
- C-H: CC(=O)NC(c1cc[c]cc1)[N+](=O)[O-] + [H] (hydrogen atom), 4.906
- C-H: CC(=O)NC(c1c[c]ccc1)[N+](=O)[O-] + [H] (hydrogen atom), 4.908

## CC(=O)NCc1ccccc1

- C-H: CC(=O)N[CH]c1ccccc1 + [H] (hydrogen atom), 3.576
- C-N: CC([NH])=O + [CH2]c1ccccc1 (benzyl radical), 3.611
- C-C: [CH3] (methyl radical) + O=[C]NCc1ccccc1, 3.837
- C-C: [CH2]NC(C)=O + [c]1ccccc1 (phenyl radical), 4.170
- C-N: C[C]=O (acetyl radical) + [NH]Cc1ccccc1, 4.193
- C-H: [CH2]C(=O)NCc1ccccc1 + [H] (hydrogen atom), 4.271
- N-H: CC(=O)[N]Cc1ccccc1 + [H] (hydrogen atom), 4.676
- C-H: CC(=O)NCc1[c]cccc1 + [H] (hydrogen atom), 4.872
- C-H: CC(=O)NCc1c[c]ccc1 + [H] (hydrogen atom), 4.879
- C-H: CC(=O)NCc1cc[c]cc1 + [H] (hydrogen atom), 4.891

## CC(=O)OC(C)c1ccccc1

- C-O: CC([O])=O + C[CH]c1ccccc1, 3.367
- C-C: CC(=O)O[CH]c1ccccc1 + [CH3] (methyl radical), 3.376
- C-H: C[C](OC(C)=O)c1ccccc1 + [H] (hydrogen atom), 3.839
- C-C: [CH3] (methyl radical) + CC(O[C]=O)c1ccccc1, 4.064
- C-H: [CH2]C(=O)OC(C)c1ccccc1 + [H] (hydrogen atom), 4.273
- C-O: C[C]=O (acetyl radical) + CC([O])c1ccccc1, 4.360
- C-C: C[CH]OC(C)=O + [c]1ccccc1 (phenyl radical), 4.379
- C-H: [CH2]C(OC(C)=O)c1ccccc1 + [H] (hydrogen atom), 4.465
- C-H: CC(=O)OC(C)c1[c]cccc1 + [H] (hydrogen atom), 4.876
- C-H: CC(=O)OC(C)c1c[c]ccc1 + [H] (hydrogen atom), 4.883
- C-H: CC(=O)OC(C)c1cc[c]cc1 + [H] (hydrogen atom), 4.893

## CC(=O)OC(c1ccccc1)N(C)C

- C-N: CC(=O)O[CH]c1ccccc1 + C[N]C, 3.091
- C-O: CC([O])=O + CN(C)[CH]c1ccccc1, 3.371
- C-N: C[N]C(OC(C)=O)c1ccccc1 + [CH3] (methyl radical), 3.538
- C-H: CC(=O)O[C](c1ccccc1)N(C)C + [H] (hydrogen atom), 3.806
- C-C: [CH3] (methyl radical) + CN(C)C(O[C]=O)c1ccccc1, 4.006
- C-H: [CH2]N(C)C(OC(C)=O)c1ccccc1 + [H] (hydrogen atom), 4.084
- C-H: [CH2]C(=O)OC(c1ccccc1)N(C)C + [H] (hydrogen atom), 4.275
- C-C: CC(=O)O[CH]N(C)C + [c]1ccccc1 (phenyl radical), 4.310
- C-O: C[C]=O (acetyl radical) + CN(C)C([O])c1ccccc1, 4.316
- C-H: CC(=O)OC(c1c[c]ccc1)N(C)C + [H] (hydrogen atom), 4.881
- C-H: CC(=O)OC(c1cc[c]cc1)N(C)C + [H] (hydrogen atom), 4.895
- C-H: CC(=O)OC(c1[c]cccc1)N(C)C + [H] (hydrogen atom), 4.897